Calculated tautomers (gas phase, 298.15 K, ±3 kJ/mol)

{"tautomer_a": "C=C(O)NC(F)N=C(O)c1ccccc1", "tautomer_b": "CC(=O)NC(F)NC(=O)c1ccccc1", "delta_h_a_to_b_kj_per_mol": -140.9, "delta_g_a_to_b_kj_per_mol": -144.2, "b_at_equilibrium": ">99"}
{"tautomer_a": "C=C(O)NC(F)NC(=O)c1ccccc1", "tautomer_b": "CC(=O)NC(F)NC(=O)c1ccccc1", "delta_h_a_to_b_kj_per_mol": -105.3, "delta_g_a_to_b_kj_per_mol": -109.0, "b_at_equilibrium": ">99"}
{"tautomer_a": "CC(=O)NC(F)N=C(O)c1ccccc1", "tautomer_b": "CC(=O)NC(F)NC(=O)c1ccccc1", "delta_h_a_to_b_kj_per_mol": -34.4, "delta_g_a_to_b_kj_per_mol": -37.9, "b_at_equilibrium": ">99"}
{"tautomer_a": "CC(O)=NC(F)N=C(O)c1ccccc1", "tautomer_b": "CC(=O)NC(F)NC(=O)c1ccccc1", "delta_h_a_to_b_kj_per_mol": -86.8, "delta_g_a_to_b_kj_per_mol": -92.1, "b_at_equilibrium": ">99"}